Computed vibrations (isolated molecules, harmonic)

COC[C@H]1CC[C@H](S)C1=O, C7H12O2S

Harmonic vibrations (cm^-1): 46, 65, 114, 124, 171, 189, 226, 276, 292, 302, 342, 462, 513, 614, 624, 700, 766, 796, 851, 881, 912, 942, 988, 1002, 1049, 1094, 1116, 1153, 1168, 1183, 1192, 1208, 1230, 1247, 1253, 1290, 1321, 1331, 1354, 1360, 1415, 1480, 1489, 1500, 1502, 1510, 1525, 1795, 2699, 2987, 3001, 3034, 3060, 3067, 3070, 3082, 3113, 3123, 3128, 3142
Zero-point energy: 481 kJ/mol
Entropy at 298.15 K (vibrations below 60 cm^-1 counted as 60): 430.7 J/(mol K)
Rotational constants (GHz): 2.295, 0.707, 0.640

COC[C@H]1CC[C@@H](S)C1=O, C7H12O2S

Harmonic vibrations (cm^-1): 31, 80, 96, 123, 172, 186, 232, 278, 285, 314, 338, 404, 530, 588, 616, 635, 732, 852, 861, 882, 927, 955, 975, 1013, 1046, 1096, 1134, 1161, 1175, 1181, 1195, 1203, 1237, 1239, 1275, 1279, 1303, 1328, 1346, 1370, 1424, 1482, 1495, 1500, 1506, 1514, 1530, 1789, 2698, 2976, 2998, 3020, 3037, 3050, 3054, 3064, 3111, 3116, 3134, 3142
Zero-point energy: 480 kJ/mol
Entropy at 298.15 K (vibrations below 60 cm^-1 counted as 60): 432.7 J/(mol K)
Rotational constants (GHz): 2.006, 0.630, 0.593

C#Cc1cccc(Cl)c1S(N)(=O)=O, C8H6ClNO2S

Harmonic vibrations (cm^-1): 44, 76, 147, 152, 184, 194, 252, 271, 294, 321, 372, 396, 432, 477, 479, 511, 553, 555, 576, 585, 638, 649, 658, 738, 756, 808, 863, 883, 928, 1001, 1068, 1087, 1136, 1170, 1202, 1218, 1240, 1295, 1432, 1440, 1480, 1587, 1598, 1624, 2166, 3200, 3215, 3222, 3462, 3539, 3662
Zero-point energy: 334 kJ/mol
Entropy at 298.15 K (vibrations below 60 cm^-1 counted as 60): 450.7 J/(mol K)
Rotational constants (GHz): 0.815, 0.719, 0.414

CCc1c(N)cncc1S[C@H]1C[C@H](C(=O)OC)C[C@H]1N, C14H21N3O2S

Harmonic vibrations (cm^-1): 15, 20, 27, 37, 54, 82, 103, 110, 154, 158, 169, 202, 209, 217, 225, 237, 255, 273, 282, 299, 348, 358, 361, 382, 388, 440, 464, 481, 537, 567, 595, 616, 632, 642, 659, 727, 764, 774, 787, 800, 807, 851, 887, 897, 903, 922, 936, 944, 948, 973, 988, 1000, 1050, 1055, 1077, 1090, 1096, 1102, 1133, 1164, 1183, 1185, 1189, 1209, 1222, 1227, 1239, 1254, 1268, 1278, 1305, 1309, 1314, 1325, 1340, 1345, 1362, 1380, 1396, 1402, 1414, 1447, 1479, 1483, 1491, 1496, 1496, 1496, 1503, 1509, 1516, 1602, 1621, 1644, 1667, 1788, 3008, 3035, 3048, 3051, 3056, 3065, 3078, 3100, 3108, 3119, 3122, 3125, 3137, 3142, 3147, 3177, 3178, 3496, 3568, 3588, 3668
Zero-point energy: 907 kJ/mol
Entropy at 298.15 K (vibrations below 60 cm^-1 counted as 60): 623.0 J/(mol K)
Rotational constants (GHz): 0.557, 0.157, 0.143

CCc1c(N)cncc1S[C@H]1C[C@H](C(=O)OC)C[C@@H]1N, C14H21N3O2S

Harmonic vibrations (cm^-1): 14, 26, 28, 31, 45, 73, 82, 107, 147, 158, 165, 199, 216, 223, 229, 239, 265, 279, 305, 324, 334, 354, 364, 371, 406, 431, 457, 469, 524, 537, 568, 596, 633, 653, 663, 678, 770, 778, 786, 807, 809, 847, 874, 880, 897, 922, 936, 948, 960, 979, 988, 1025, 1040, 1078, 1085, 1090, 1102, 1125, 1150, 1170, 1182, 1185, 1189, 1203, 1212, 1222, 1238, 1242, 1254, 1272, 1301, 1305, 1313, 1337, 1340, 1346, 1361, 1367, 1405, 1412, 1423, 1446, 1480, 1489, 1496, 1496, 1497, 1503, 1503, 1508, 1516, 1602, 1621, 1660, 1668, 1781, 3021, 3034, 3046, 3052, 3056, 3066, 3073, 3098, 3108, 3113, 3116, 3124, 3129, 3143, 3148, 3181, 3182, 3483, 3565, 3573, 3665
Zero-point energy: 907 kJ/mol
Entropy at 298.15 K (vibrations below 60 cm^-1 counted as 60): 625.0 J/(mol K)
Rotational constants (GHz): 0.408, 0.212, 0.177

CC(=O)c1ccc(C(C)(C)C)cc1C(N)=O, C13H17NO2

Harmonic vibrations (cm^-1): 38, 48, 57, 64, 118, 133, 146, 186, 231, 235, 264, 269, 287, 317, 330, 336, 352, 380, 397, 419, 465, 487, 497, 510, 568, 603, 619, 624, 668, 691, 723, 751, 803, 817, 846, 902, 943, 951, 957, 965, 981, 987, 1041, 1050, 1055, 1071, 1141, 1150, 1154, 1194, 1245, 1246, 1279, 1297, 1318, 1326, 1381, 1394, 1402, 1403, 1432, 1439, 1478, 1487, 1488, 1491, 1495, 1510, 1514, 1525, 1534, 1599, 1637, 1649, 1731, 1741, 3029, 3030, 3034, 3051, 3105, 3107, 3109, 3113, 3118, 3121, 3128, 3166, 3194, 3205, 3214, 3515, 3692
Zero-point energy: 728 kJ/mol
Entropy at 298.15 K (vibrations below 60 cm^-1 counted as 60): 534.6 J/(mol K)
Rotational constants (GHz): 0.859, 0.346, 0.270